Relaxed molecules: calculated positions (Å); atoms in the order of the SMILES, hydrogens last

Cc1ccc(/C=C/[C@H](F)C=O)cc1:

Bonds of each atom but hydrogen, with their lengths:
C1: C2 1.502, H14 1.089, H15 1.090, H16 1.089
C2: C1 1.502, C3 1.395, C13 1.393
C3: C2 1.395, C4 1.387, H17 1.083
C4: C3 1.387, C5 1.399, H18 1.082
C5: C4 1.399, C6 1.465, C12 1.397
C6: C5 1.465, C7 1.336, H19 1.084
C7: C6 1.336, C8 1.495, H20 1.083
C8: C7 1.495, F9 1.381, C10 1.518, H21 1.092
F9: C8 1.381
C10: C8 1.518, O11 1.203, H22 1.103
O11: C10 1.203
C12: C5 1.397, C13 1.388, H23 1.083
C13: C2 1.393, C12 1.388, H24 1.083

Double bonds: C6=C7, C10=O11
Aromatic bonds: C2:C3, C2:C13, C3:C4, C4:C5, C5:C12, C12:C13

C8 [C@H]: H21, F9, C10 anticlockwise seen from C7
C6=C7 E: C5 and C8 on opposite sides

Positions:
C1 -3.028 1.789 2.594
C2 -2.019 1.066 1.749
C3 -1.497 1.647 0.593
C4 -0.585 0.972 -0.205
C5 -0.160 -0.318 0.130
C6 0.796 -1.085 -0.673
C7 1.425 -0.660 -1.772
C8 2.395 -1.501 -2.538
F9 2.489 -2.772 -2.005
C10 3.773 -0.867 -2.474
O11 4.077 0.089 -3.138
C12 -0.683 -0.898 1.288
C13 -1.593 -0.217 2.085
H14 -2.853 1.608 3.653
H15 -4.039 1.451 2.365
H16 -2.988 2.863 2.419
H17 -1.810 2.645 0.312
H18 -0.204 1.456 -1.094
H19 0.992 -2.095 -0.333
H20 1.292 0.339 -2.168
H21 2.101 -1.592 -3.586
H22 4.462 -1.336 -1.751
H23 -0.366 -1.895 1.567
H24 -1.977 -0.690 2.980

O=C1N[C@H](C(F)F)[C@H]1[N+](=O)[O-]:

Bonds of each atom but hydrogen, with their lengths:
O1: C2 1.192
C2: O1 1.192, N3 1.364, C8 1.561
N3: C2 1.364, C4 1.458, H12 1.006
C4: N3 1.458, C5 1.510, C8 1.539, H13 1.088
C5: C4 1.510, F6 1.353, F7 1.356, H14 1.090
F6: C5 1.353
F7: C5 1.356
C8: C2 1.561, C4 1.539, N9 1.484, H15 1.083
N9: C8 1.484, O10 1.221, O11 1.217
O10: N9 1.221
O11: N9 1.217

Double bonds: O1=C2, N9=O10

C4 [C@H]: H13, C5, C8 anticlockwise seen from N3

Positions:
O1 1.315 2.360 0.669
C2 0.883 1.278 0.416
N3 1.423 0.032 0.286
C4 0.166 -0.662 0.035
C5 0.100 -1.350 -1.307
F6 0.383 -0.478 -2.302
F7 1.043 -2.324 -1.341
C8 -0.536 0.706 0.105
N9 -1.483 0.882 1.234
O10 -1.253 0.261 2.260
O11 -2.400 1.663 1.059
H12 2.369 -0.301 0.370
H13 -0.132 -1.348 0.825
H14 -0.872 -1.800 -1.509
H15 -1.004 1.080 -0.797

CN(C)[SiH2]CC(F)(F)F:

Bonds of each atom but hydrogen, with their lengths:
C1: N2 1.450, H10 1.093, H11 1.096, H12 1.090
N2: C1 1.450, C3 1.452, Si4 1.701
C3: N2 1.452, H13 1.089, H14 1.092, H15 1.094
Si4: N2 1.701, C5 1.896, H16 1.476, H17 1.472
C5: Si4 1.896, C6 1.495, H18 1.091, H19 1.091
C6: C5 1.495, F7 1.345, F8 1.341, F9 1.345
F7: C6 1.345
F8: C6 1.341
F9: C6 1.345

Positions:
C1 -1.458 0.030 1.550
N2 -0.370 0.760 0.929
C3 0.860 0.701 1.698
Si4 -0.372 1.073 -0.743
C5 -0.137 -0.437 -1.865
C6 1.001 -1.329 -1.484
F7 2.150 -0.646 -1.337
F8 1.240 -2.290 -2.388
F9 0.771 -1.953 -0.315
H10 -1.656 0.424 2.550
H11 -1.232 -1.038 1.647
H12 -2.371 0.135 0.964
H13 1.648 1.257 1.192
H14 0.706 1.147 2.683
H15 1.204 -0.328 1.839
H16 -1.690 1.613 -1.132
H17 0.714 2.025 -1.027
H18 -1.041 -1.048 -1.870
H19 0.032 -0.096 -2.888